# Geometry and vibrations of c1ccc(OC[C@H]2C[C@@H]3CCCCCC[C@H]32)cc1, C17H24O, computed (isolated molecules, Å, at the energy minimum)

42
C17H24O
C 1.14 5.68 0.81
C 1.65 4.86 1.82
C 1.18 3.57 1.98
C 0.18 3.08 1.13
O -0.23 1.81 1.38
C -1.22 1.26 0.52
C -1.52 -0.14 0.97
C -2.51 -0.83 0.01
C -1.32 -1.58 -0.65
C -1.52 -3.04 -1.02
C -0.30 -3.94 -0.84
C 0.90 -3.67 -1.74
C 1.59 -2.31 -1.58
C 1.91 -1.91 -0.13
C 0.99 -0.82 0.43
C -0.47 -1.22 0.60
C -0.33 3.89 0.12
C 0.16 5.19 -0.03
H 1.51 6.69 0.69
H 2.42 5.23 2.48
H 1.56 2.92 2.76
H -0.87 1.28 -0.51
H -2.13 1.87 0.58
H -1.81 -0.12 2.02
H -3.11 -0.18 -0.63
H -3.17 -1.52 0.53
H -0.96 -1.01 -1.50
H -2.32 -3.44 -0.39
H -1.88 -3.12 -2.05
H 0.02 -3.89 0.21
H -0.62 -4.97 -1.00
H 0.59 -3.79 -2.79
H 1.64 -4.45 -1.55
H 2.52 -2.35 -2.16
H 0.99 -1.53 -2.05
H 1.89 -2.79 0.52
H 2.93 -1.53 -0.09
H 1.05 0.05 -0.23
H 1.37 -0.49 1.40
H -0.55 -2.04 1.33
H -1.10 3.53 -0.55
H -0.24 5.81 -0.82

Harmonic vibrations (cm^-1): 22, 40, 46, 81, 106, 134, 188, 217, 229, 239, 245, 265, 274, 320, 340, 395, 420, 426, 460, 494, 514, 516, 516, 601, 622, 678, 703, 741, 765, 774, 808, 827, 832, 841, 859, 860, 897, 900, 938, 966, 977, 984, 995, 996, 998, 1013, 1030, 1039, 1045, 1061, 1083, 1087, 1106, 1108, 1131, 1146, 1162, 1170, 1172, 1189, 1197, 1210, 1226, 1250, 1258, 1264, 1278, 1279, 1287, 1300, 1316, 1324, 1331, 1341, 1358, 1361, 1363, 1376, 1389, 1394, 1397, 1410, 1415, 1432, 1483, 1485, 1489, 1491, 1492, 1498, 1508, 1512, 1517, 1536, 1636, 1653, 2994, 3011, 3014, 3018, 3024, 3026, 3032, 3035, 3039, 3046, 3048, 3053, 3062, 3068, 3070, 3076, 3080, 3086, 3107, 3182, 3189, 3203, 3211, 3221
Zero-point energy: 990 kJ/mol
Entropy at 298.15 K (vibrations below 60 cm^-1 counted as 60): 531.2 J/(mol K)
Rotational constants (GHz): 0.931, 0.190, 0.174